Snake of single atoms of C, C12, computed

Start (Å):
C (-0.10, 0.06, -0.01); C (0.73, 1.19, -0.01); C (1.76, 1.76, 0.03); C (2.77, 0.92, 0.06); C (3.34, -0.16, 0.06); C (4.11, -1.32, -0.06); C (5.22, -1.68, -0.10); C (6.07, -0.77, -0.01); C (6.79, 0.40, -0.02); C (7.62, 1.28, 0.07); C (8.71, 1.53, -0.01); C (9.43, 0.41, -0.01)

Relaxed: C12
Energy released: 934 kJ/mol, ±2%

* * *

Spider of single atoms of C and F, C13F26

Start (Å):
F 1.56 0.03 -0.05
C 0.86 1.27 -0.04
F -0.33 1.36 0.02
C -1.27 0.56 0.04
F -1.27 -0.60 -0.09
F -0.37 -1.34 -0.08
C 0.99 -1.22 0.05
F 2.59 1.14 0.65
F 3.87 1.68 1.24
C 4.68 1.98 0.08
F 5.50 2.34 -1.05
C 1.12 2.75 0.57
F 1.54 3.75 1.15
F 1.94 4.70 0.05
F 2.23 5.49 -1.05
F -1.12 2.68 0.69
C -1.52 3.82 1.25
C -2.03 4.64 0.11
F -2.26 5.50 -0.99
F -2.67 1.06 0.56
F -3.68 1.44 1.16
F -4.61 1.81 0.03
F -5.58 2.36 -1.05
F -2.62 -1.10 0.67
F -3.84 -1.75 1.21
F -4.66 -1.93 0.03
C -5.57 -2.33 -0.89
F -1.09 -2.71 0.65
C -1.57 -3.78 1.24
C -1.82 -4.71 0.06
C -2.18 -5.49 -1.03
F 1.05 -2.62 0.65
C 1.60 -3.84 1.16
F 2.03 -4.74 0.12
F 2.26 -5.53 -1.00
C 2.62 -1.11 0.67
F 3.80 -1.51 1.25
F 4.66 -1.85 0.09
F 5.38 -2.26 -0.87

Relaxed: C2F4, 2 C2F2, C3F, 4 CF2 (difluorocarbene), 4 F2 (fluorine) and F
Energy released: 101.5 eV, ±2%

* * *

Spiral of single atoms of Si, Si29

Start (Å):
Si (-0.62, 1.23, 0.10); Si (-2.40, -0.06, -0.00); Si (-1.81, -2.40, -0.14); Si (0.10, -3.60, -0.05); Si (2.51, -3.10, 0.08); Si (4.22, -1.31, -0.00); Si (4.71, 0.97, -0.08); Si (3.94, 3.15, -0.00); Si (2.27, 4.94, -0.07); Si (0.14, 5.67, 0.01); Si (-2.32, 5.56, -0.01); Si (-4.43, 4.47, 0.10); Si (-6.05, 2.76, -0.06); Si (-6.84, 0.50, -0.04); Si (-6.93, -2.01, -0.12); Si (-6.17, -4.20, 0.00); Si (-4.70, -6.14, -0.04); Si (-2.71, -7.37, 0.05); Si (-0.34, -8.05, -0.05); Si (1.90, -8.11, 0.01); Si (4.40, -7.31, 0.03); Si (6.30, -6.08, 0.04); Si (7.86, -4.10, 0.05); Si (8.95, -1.98, 0.08); Si (9.21, 0.24, 0.08); Si (9.06, 2.86, -0.03); Si (8.32, 4.98, 0.06); Si (6.83, 7.02, -0.05); Si (5.24, 8.69, -0.05)

Relaxed: Si29
Energy released: 3906 kJ/mol, ±2%

* * *

Table of single atoms of Si, Si22

Start (Å):
Si -4.60 -3.04 -0.06
Si -2.43 -3.10 -0.04
Si -0.20 -3.11 -0.03
Si 1.99 -3.09 -0.09
Si 4.13 -3.12 -0.05
Si 4.53 -1.27 0.01
Si 4.65 0.88 0.12
Si 4.58 3.04 -0.01
Si 2.41 3.05 0.08
Si 0.22 3.10 -0.08
Si -1.98 3.10 0.08
Si -4.16 3.02 0.06
Si -4.53 1.31 -0.02
Si -4.67 -0.82 -0.01
Si -4.59 -2.98 -2.37
Si -4.51 -3.03 -4.64
Si -4.56 2.97 -2.24
Si -4.51 3.11 -4.56
Si 4.42 -3.03 -2.24
Si 4.56 -3.05 -4.61
Si 4.59 3.01 -2.27
Si 4.71 3.01 -4.56

Relaxed: Si22
Energy released: 28.6 eV, ±2%